**Vibrations (calculated, gas phase, harmonic)**

CC(=O)OC(=O)CC(=O)[Si](C)(C)C, C8H14O4Si

Harmonic vibrations (cm^-1): 11, 26, 41, 72, 97, 116, 122, 133, 154, 167, 173, 182, 184, 204, 208, 243, 282, 350, 378, 415, 479, 532, 580, 596, 638, 654, 686, 706, 713, 759, 767, 785, 836, 869, 874, 877, 924, 980, 1029, 1047, 1071, 1137, 1228, 1263, 1287, 1290, 1296, 1335, 1408, 1437, 1456, 1462, 1463, 1468, 1471, 1477, 1480, 1485, 1693, 1812, 1843, 3027, 3031, 3032, 3063, 3065, 3110, 3113, 3114, 3117, 3122, 3125, 3127, 3142, 3185
Zero-point energy: 551.0 kJ/mol
Entropy at 298.15 K (vibrations below 60 cm^-1 counted as 60): 554.1 J/(mol K)
Rotational constants (GHz): 1.050, 0.481, 0.411

CC(=O)[C@@H]1C=C1c1ccc(C(F)(F)F)cc1, C12H9F3O

Harmonic vibrations (cm^-1): 9, 38, 43, 46, 84, 127, 135, 185, 216, 250, 264, 328, 388, 408, 420, 444, 502, 510, 523, 554, 586, 603, 627, 650, 708, 713, 763, 788, 796, 855, 866, 892, 982, 992, 995, 1007, 1036, 1037, 1072, 1088, 1122, 1135, 1180, 1200, 1210, 1235, 1277, 1325, 1333, 1339, 1357, 1395, 1440, 1469, 1482, 1549, 1620, 1664, 1756, 1828, 3043, 3111, 3115, 3167, 3193, 3195, 3213, 3218, 3292
Zero-point energy: 472.5 kJ/mol
Entropy at 298.15 K (vibrations below 60 cm^-1 counted as 60): 511.3 J/(mol K)
Rotational constants (GHz): 1.388, 0.214, 0.202

C[C@@H]1C[C@H](C(C)(C)C)CCC1=O, C11H20O

Harmonic vibrations (cm^-1): 21, 62, 120, 156, 179, 212, 236, 256, 269, 274, 283, 311, 343, 360, 387, 394, 442, 451, 507, 528, 578, 696, 740, 782, 832, 882, 907, 932, 948, 949, 957, 968, 991, 1030, 1038, 1044, 1089, 1109, 1136, 1140, 1160, 1192, 1217, 1253, 1266, 1276, 1287, 1308, 1327, 1343, 1358, 1379, 1393, 1401, 1404, 1407, 1418, 1431, 1478, 1487, 1491, 1492, 1496, 1499, 1503, 1508, 1515, 1518, 1528, 1771, 2972, 3000, 3024, 3026, 3028, 3029, 3034, 3040, 3045, 3091, 3097, 3099, 3101, 3106, 3114, 3116, 3118, 3119, 3120, 3134
Zero-point energy: 766.0 kJ/mol
Entropy at 298.15 K (vibrations below 60 cm^-1 counted as 60): 465.9 J/(mol K)
Rotational constants (GHz): 1.653, 0.578, 0.491

O=C(Nc1ncn[nH]1)N[C@@H]1C[C@@H](Cl)C[C@@H](Nc2ccccc2)C1, C15H19ClN6O

Harmonic vibrations (cm^-1): 10, 22, 39, 43, 56, 57, 75, 102, 135, 161, 167, 213, 232, 241, 263, 277, 300, 306, 348, 391, 398, 417, 421, 436, 451, 468, 475, 478, 520, 557, 605, 618, 629, 673, 679, 692, 704, 745, 761, 773, 812, 831, 839, 845, 879, 887, 896, 900, 903, 942, 972, 975, 977, 991, 1006, 1011, 1049, 1054, 1055, 1099, 1104, 1108, 1111, 1139, 1164, 1171, 1177, 1182, 1202, 1223, 1251, 1256, 1270, 1276, 1296, 1302, 1304, 1312, 1328, 1350, 1362, 1364, 1370, 1382, 1395, 1406, 1415, 1426, 1467, 1474, 1485, 1491, 1509, 1528, 1544, 1586, 1610, 1637, 1640, 1657, 1777, 2979, 3028, 3047, 3053, 3067, 3082, 3092, 3108, 3113, 3166, 3182, 3191, 3205, 3212, 3278, 3479, 3604, 3648, 3680
Zero-point energy: 904.0 kJ/mol
Entropy at 298.15 K (vibrations below 60 cm^-1 counted as 60): 624.4 J/(mol K)
Rotational constants (GHz): 0.249, 0.148, 0.126